Bonds broken and formed (calculated, gas phase, 298.15 K, bond dissociation enthalpies in kcal/mol, machine-learned potential, ±0.6 kcal/mol):

CCC=CC(=O)Cc1ccccc1 + O -> OCc1ccccc1 + CCC=CC=O; broken C-C in CCC=CC(=O)Cc1ccccc1 70.8, O-H in O 118.6; formed C-O in OCc1ccccc1 81.3, C-H in CCC=CC=O 90.3; ΔH 189.4 - 171.6 = 17.8 kcal/mol

CCCC(=O)C=CCC(=O)OC + ClCl -> COC(=O)Cl + CCCC(=O)C=CCCl; broken C-C in CCCC(=O)C=CCC(=O)OC 75.7, Cl-Cl in ClCl 57.8; formed C-Cl in COC(=O)Cl 86.0, C-Cl in CCCC(=O)C=CCCl 66.2; ΔH 133.5 - 152.2 = -18.7 kcal/mol

CCCC(=O)C=CCC(N)=O + OO -> CCCO + NC(=O)CC=CC(=O)O; broken C-C in CCCC(=O)C=CCC(N)=O 85.8, O-O in OO 50.1; formed C-O in CCCO 94.0, C-O in NC(=O)CC=CC(=O)O 110.5; ΔH 135.9 - 204.5 = -68.6 kcal/mol

CCCC(=O)C=CCC1CC1 + OO -> OC1CC1 + CCCC(=O)C=CCO; broken C-C in CCCC(=O)C=CCC1CC1 81.4, O-O in OO 50.1; formed C-O in OC1CC1 102.7, C-O in CCCC(=O)C=CCO 76.3; ΔH 131.5 - 179.0 = -47.5 kcal/mol

CCCC(=O)C=CCC=O + Br -> CBr + CCC(=O)C=CCC=O; broken C-C in CCCC(=O)C=CCC=O 89.5, Br-H in Br 87.2; formed C-Br in CBr 70.2, C-H in CCC(=O)C=CCC=O 101.8; ΔH 176.7 - 172.0 = 4.7 kcal/mol